# Computed deprotonation enthalpies (isolated molecules, 298.15 K, ±0.6 kcal/mol)

## CC(=O)c1nc(C=O)co1

| ion formed | atom | deprotonation enthalpy (kcal/mol) |
| --- | --- | --- |
| [CH2-]C(=O)c1nc(C=O)co1 | C | 351.2 |

## CC(=O)Oc1cccc2cc(F)[nH]c12

| ion formed | atom | deprotonation enthalpy (kcal/mol) |
| --- | --- | --- |
| CC(=O)Oc1cccc2cc(F)[n-]c12 | N | 332.9 |
| [CH2-]C(=O)Oc1cccc2cc(F)[nH]c12 | C | 352.1 |

## O=CC(O)C(=O)OCc1ccccc1

| ion formed | atom | deprotonation enthalpy (kcal/mol) |
| --- | --- | --- |
| O=C[C-](O)C(=O)OCc1ccccc1 | C | 334.6 |
| O=CC([O-])C(=O)OCc1ccccc1 | O | 356.7 |